# Vibrations, calculated (isolated molecules, harmonic)

## C=CCCC(=O)OC(=O)CSC, C8H12O3S

Harmonic vibrations (cm^-1): 28, 49, 56, 72, 92, 109, 117, 159, 169, 190, 208, 283, 330, 386, 429, 448, 546, 602, 650, 680, 710, 742, 775, 827, 867, 890, 914, 952, 968, 986, 990, 1020, 1025, 1042, 1100, 1107, 1208, 1224, 1245, 1262, 1289, 1325, 1356, 1364, 1377, 1460, 1464, 1474, 1479, 1491, 1495, 1693, 1806, 1845, 3049, 3049, 3071, 3091, 3102, 3134, 3139, 3143, 3149, 3153, 3167, 3235
Zero-point energy: 119.9 kcal/mol
Entropy at 298.15 K (vibrations below 60 cm^-1 counted as 60): 500.0 J/(mol K)
Rotational constants (GHz): 1.170, 0.580, 0.446

## C=CCCC(=O)OC(=O)C[N+](=O)[O-], C7H9NO5

Harmonic vibrations (cm^-1): 24, 33, 57, 78, 86, 102, 118, 152, 199, 222, 316, 355, 417, 429, 467, 529, 578, 627, 651, 659, 695, 775, 861, 864, 921, 959, 964, 975, 997, 1013, 1023, 1038, 1101, 1134, 1210, 1226, 1241, 1265, 1322, 1357, 1372, 1377, 1409, 1445, 1459, 1476, 1496, 1626, 1691, 1828, 1858, 3056, 3070, 3108, 3125, 3136, 3141, 3150, 3200, 3237
Zero-point energy: 103.4 kcal/mol
Entropy at 298.15 K (vibrations below 60 cm^-1 counted as 60): 487.7 J/(mol K)
Rotational constants (GHz): 1.312, 0.521, 0.452

## C=CCCC(=O)OC(=O)Cc1ccc(Cl)cc1, C13H13ClO3

Harmonic vibrations (cm^-1): 22, 27, 47, 56, 71, 84, 92, 113, 142, 175, 211, 273, 305, 324, 354, 380, 413, 418, 427, 442, 502, 534, 600, 622, 642, 660, 672, 704, 750, 798, 836, 844, 859, 871, 901, 946, 955, 969, 974, 985, 994, 1017, 1037, 1057, 1114, 1116, 1121, 1130, 1200, 1219, 1227, 1242, 1248, 1272, 1312, 1322, 1328, 1350, 1365, 1376, 1442, 1459, 1471, 1472, 1492, 1532, 1623, 1647, 1696, 1814, 1835, 3043, 3055, 3089, 3103, 3123, 3137, 3145, 3158, 3174, 3196, 3212, 3213, 3237
Zero-point energy: 146.4 kcal/mol
Entropy at 298.15 K (vibrations below 60 cm^-1 counted as 60): 551.2 J/(mol K)
Rotational constants (GHz): 0.637, 0.297, 0.247